**Bond lengths and angles of CN(C/N=N/c1cccnc1)c1ncnc2ccnnc12 (calculated, gas phase, atoms numbered as in the SMILES, hydrogens last)**

bond,length (Å)
C1-N2,1.462
N2-C3,1.444
C3-N4,1.468
N4=N5,1.246
N5-C6,1.426
C6:C7,1.393
C7:C8,1.383
C8:C9,1.395
C9:N10,1.333
N10:C11,1.335
N2-C12,1.352
C12:N13,1.329
N13:C14,1.345
C14:N15,1.312
N15:C16,1.360
C16:C17,1.401
C17:C18,1.371
C18:N19,1.355
N19:N20,1.306
N20:C21,1.352
C11:C6,1.390
C21:C12,1.451
C21:C16,1.410
C1-H22,1.087
C1-H23,1.086
C1-H24,1.085
C3-H25,1.090
C3-H26,1.085
C7-H27,1.080
C8-H28,1.080
C9-H29,1.082
C11-H30,1.082
C14-H31,1.083
C17-H32,1.080
C18-H33,1.080

angle,value (degrees)
C1-N2-C3,115.1
C1-N2-C12,125.2
C3-N2-C12,119.0
N2-C3-N4,109.0
C3-N4-N5,111.6
N4-N5-C6,114.1
N5-C6-C7,125.0
N5-C6-C11,115.7
C7-C6-C11,119.3
C6-C7-C8,117.5
C7-C8-C9,119.0
C8-C9-N10,123.9
C9-N10-C11,116.8
N10-C11-C6,123.5